# Conformers, calculated (gas phase, atoms numbered as in the SMILES, hydrogens last, ±0.4 kJ/mol)

## CC(C)(C)C[C@H](Cl)c1ccco1

{"conformer": "1", "shape": "C1-C2-C5-C6 169°; C2-C5-C6-Cl7 -173°; C5-C6-C8-C9 -130°", "energy_above_the_lowest_kj_per_mol": 0.00}
{"conformer": "2", "shape": "C1-C2-C5-C6 -66°; C2-C5-C6-Cl7 -166°; C5-C6-C8-C9 56°", "energy_above_the_lowest_kj_per_mol": 6.02}
{"conformer": "3", "shape": "C1-C2-C5-C6 -63°; C2-C5-C6-Cl7 -84°; C5-C6-C8-C9 -130°", "energy_above_the_lowest_kj_per_mol": 7.72}
{"conformer": "4", "shape": "C1-C2-C5-C6 -67°; C2-C5-C6-Cl7 -88°; C5-C6-C8-C9 113°", "energy_above_the_lowest_kj_per_mol": 8.74}
{"conformer": "5", "shape": "C1-C2-C5-C6 70°; C2-C5-C6-Cl7 75°; C5-C6-C8-C9 118°", "energy_above_the_lowest_kj_per_mol": 12.46}

## CC(C)(C)C[C@H](F)Cl

{"conformer": "1", "shape": "C1-C2-C5-C6 -177°; C2-C5-C6-F7 -70°", "energy_above_the_lowest_kj_per_mol": 0.00}
{"conformer": "2", "shape": "C1-C2-C5-C6 175°; C2-C5-C6-F7 -161°", "energy_above_the_lowest_kj_per_mol": 4.20}
{"conformer": "3", "shape": "C1-C2-C5-C6 66°; C2-C5-C6-F7 56°", "energy_above_the_lowest_kj_per_mol": 11.11}

## CC(C)[C@H](Cl)CCO

{"conformer": "1", "shape": "C1-C2-C4-Cl5 64°; C2-C4-C6-C7 -168°; C4-C6-C7-O8 62°; C6-C7-O8-H21 -174°", "energy_above_the_lowest_kj_per_mol": 0.00}
{"conformer": "2", "shape": "C1-C2-C4-Cl5 -62°; C2-C4-C6-C7 -165°; C4-C6-C7-O8 61°; C6-C7-O8-H21 72°", "energy_above_the_lowest_kj_per_mol": 3.07}
{"conformer": "3", "shape": "C1-C2-C4-Cl5 69°; C2-C4-C6-C7 -180°; C4-C6-C7-O8 52°; C6-C7-O8-H21 -85°", "energy_above_the_lowest_kj_per_mol": 3.26}
{"conformer": "4", "shape": "C1-C2-C4-Cl5 -62°; C2-C4-C6-C7 -171°; C4-C6-C7-O8 -84°; C6-C7-O8-H21 56°", "energy_above_the_lowest_kj_per_mol": 3.71}
{"conformer": "5", "shape": "C1-C2-C4-Cl5 -61°; C2-C4-C6-C7 -56°; C4-C6-C7-O8 -55°; C6-C7-O8-H21 -177°", "energy_above_the_lowest_kj_per_mol": 4.16}

## CC(C)[C@H](Cl)CCc1ccccc1

{"conformer": "1", "shape": "C1-C2-C4-Cl5 -62°; C2-C4-C6-C7 -170°; C4-C6-C7-C8 59°; C6-C7-C8-C9 74°", "energy_above_the_lowest_kj_per_mol": 0.00}
{"conformer": "2", "shape": "C1-C2-C4-Cl5 -165°; C2-C4-C6-C7 -171°; C4-C6-C7-C8 59°; C6-C7-C8-C9 73°", "energy_above_the_lowest_kj_per_mol": 1.52}
{"conformer": "3", "shape": "C1-C2-C4-Cl5 178°; C2-C4-C6-C7 -177°; C4-C6-C7-C8 59°; C6-C7-C8-C9 -103°", "energy_above_the_lowest_kj_per_mol": 2.46}
{"conformer": "4", "shape": "C1-C2-C4-Cl5 62°; C2-C4-C6-C7 -169°; C4-C6-C7-C8 176°; C6-C7-C8-C9 -92°", "energy_above_the_lowest_kj_per_mol": 3.95}
{"conformer": "5", "shape": "C1-C2-C4-Cl5 66°; C2-C4-C6-C7 -59°; C4-C6-C7-C8 -58°; C6-C7-C8-C9 -64°", "energy_above_the_lowest_kj_per_mol": 4.19}